Electron affinities of radicals, calculated (isolated molecules, 298.15 K, ±0.6 kcal/mol)

radical: anion | electron affinity (kcal/mol)
CN(C)C1[CH]C(=O)N(c2ccccc2)CC1: CN(C)C1[CH-]C(=O)N(c2ccccc2)CC1 | 45.1